# Proton affinities (computed, gas phase, 298.15 K, from a machine-learned potential, ±0.7 kcal/mol)

## CCc1ccc2cnc(NCNC(C)=O)cc2c1

ion formed: atom, proton affinity (kcal/mol)
CCc1ccc2c[nH+]c(NCNC(C)=O)cc2c1: N, 242.2
CCc1ccc2cnc([NH2+]CNC(C)=O)cc2c1: N, 226.0

## CCc1ccc2cnccc2c1NS(=O)(=O)C1CCCCC1

CCc1ccc2c[nH+]ccc2c1NS(=O)(=O)C1CCCCC1: N, 232.3
CCc1ccc2cnccc2c1NS(=O)(=[OH+])C1CCCCC1: O, 202.1